Conformers (computed, isolated molecules, atoms numbered as in the SMILES, hydrogens last, machine-learned potential, ±0.4 kJ/mol)

**CSCC[C@@H]1C[C@H](SC)Cc2c1csc2CN**

conformer: shape | energy above the lowest (kJ/mol)
1: C1-S2-C3-C4 -176°; S2-C3-C4-C5 -57°; C3-C4-C5-C6 -53°; C6-C7-S8-C9 73°; S14-C15-C16-N17 110° | 0.00
2: C1-S2-C3-C4 -73°; S2-C3-C4-C5 171°; C3-C4-C5-C6 62°; C6-C7-S8-C9 72°; S14-C15-C16-N17 111° | 1.42
3: C1-S2-C3-C4 -61°; S2-C3-C4-C5 -54°; C3-C4-C5-C6 -58°; C6-C7-S8-C9 -55°; S14-C15-C16-N17 95° | 2.08
4: C1-S2-C3-C4 71°; S2-C3-C4-C5 -177°; C3-C4-C5-C6 -60°; C6-C7-S8-C9 71°; S14-C15-C16-N17 95° | 2.18
5: C1-S2-C3-C4 71°; S2-C3-C4-C5 174°; C3-C4-C5-C6 65°; C6-C7-S8-C9 71°; S14-C15-C16-N17 111° | 2.34

**N[C@@H](C(=O)NCOC(F)(F)F)C1CCC1**

1: H16-N1-C2-C3 -160°; N1-C2-C3-O4 -161°; C2-C3-N5-C6 168°; C3-N5-C6-O7 -88°; N5-C6-O7-C8 176° | 0.00
2: H16-N1-C2-C3 -89°; N1-C2-C3-O4 171°; C2-C3-N5-C6 -173°; C3-N5-C6-O7 89°; N5-C6-O7-C8 89° | 0.59
3: H16-N1-C2-C3 -160°; N1-C2-C3-O4 -162°; C2-C3-N5-C6 169°; C3-N5-C6-O7 -87°; N5-C6-O7-C8 179° | 2.47
4: H16-N1-C2-C3 162°; N1-C2-C3-O4 159°; C2-C3-N5-C6 175°; C3-N5-C6-O7 -90°; N5-C6-O7-C8 176° | 3.05
5: H16-N1-C2-C3 156°; N1-C2-C3-O4 168°; C2-C3-N5-C6 -171°; C3-N5-C6-O7 88°; N5-C6-O7-C8 -176° | 3.67